Electron affinities of radicals, computed (gas phase, 298.15 K, ±0.6 kcal/mol)

| radical | anion | electron affinity (kcal/mol) |
| --- | --- | --- |
| CO[CH]C(=O)Nc1cccc(N)c1 | CO[CH-]C(=O)Nc1cccc(N)c1 | 33.6 |
| CO[CH]C(=O)Nc1cccc(CO)c1 | CO[CH-]C(=O)Nc1cccc(CO)c1 | 36.3 |
| CO[CH]C(=O)Nc1cccc(F)c1 | CO[CH-]C(=O)Nc1cccc(F)c1 | 37.5 |
| COCC(=O)Nc1cccc([NH])c1 | COCC(=O)Nc1cccc([NH-])c1 | 41.7 |
| COCC(=O)Nc1cccc(C[O])c1 | COCC(=O)Nc1cccc(C[O-])c1 | 53.3 |
| COCC(=O)[N]c1cccc(N)c1 | COCC(=O)[N-]c1cccc(N)c1 | 63.9 |
| COCC(=O)[N]c1cccc(CO)c1 | COCC(=O)[N-]c1cccc(CO)c1 | 68.5 |
| COCC(=O)[N]c1cccc(F)c1 | COCC(=O)[N-]c1cccc(F)c1 | 72.9 |